## Calculated geometry and vibrations of c1ccc(Cc2ncccc2Oc2ccccc2)cc1, C18H15NO (gas phase, Å, at the energy minimum)

35
C18H15NO
C 1.341 1.131 2.139
C 1.092 0.143 -2.215
C 2.414 0.466 -1.937
H -3.535 2.279 -2.789
C -1.837 -0.156 -1.456
H -4.007 2.807 -0.407
C 0.916 -0.792 3.514
N -2.374 0.632 -2.392
H 1.927 2.009 1.906
H 2.505 0.613 3.867
H 2.860 1.342 -2.389
H -2.999 1.323 1.365
H -0.752 -2.019 2.900
C -3.386 1.963 -0.668
H 0.035 1.398 0.451
O -1.513 -0.789 0.825
C -2.835 1.148 0.311
H 4.190 -0.078 -0.856
C -3.125 1.665 -1.999
H 3.156 -2.079 0.170
H 0.804 -2.645 -0.321
C 1.671 0.345 3.236
C 2.583 -1.457 -0.504
H -1.234 -2.206 -1.391
C -0.156 -1.139 2.704
H 0.506 0.769 -2.877
C 1.259 -1.779 -0.785
C 0.269 0.797 1.318
C -0.955 -1.288 -1.908
C -0.471 -0.342 1.609
H -1.127 -1.422 -2.975
H 1.161 -1.411 4.365
C 3.163 -0.332 -1.077
C -2.047 0.085 -0.096
C 0.500 -0.983 -1.639

Vibrational wavenumbers, cm⁻¹: 18, 30, 52, 56, 64, 81, 156, 189, 220, 242, 297, 335, 356, 409, 417, 441, 459, 479, 495, 514, 571, 588, 620, 623, 629, 644, 700, 710, 742, 760, 767, 780, 826, 833, 835, 855, 860, 902, 906, 922, 944, 956, 977, 988, 993, 996, 1004, 1017, 1019, 1044, 1050, 1074, 1096, 1101, 1118, 1170, 1170, 1175, 1188, 1199, 1205, 1224, 1238, 1264, 1288, 1298, 1324, 1332, 1343, 1355, 1367, 1473, 1480, 1488, 1490, 1493, 1527, 1532, 1618, 1632, 1633, 1642, 1650, 1652, 3062, 3118, 3169, 3172, 3178, 3183, 3184, 3190, 3194, 3196, 3202, 3205, 3208, 3212, 3213
Zero-point energy: 177.1 kcal/mol
Entropy at 298.15 K (vibrations below 60 cm^-1 counted as 60): 532.0 J/(mol K)
Rotational constants (GHz): 0.488, 0.347, 0.250